Enthalpies of homolysis (calculated, gas phase, 298.15 K, ±0.5 kcal/mol)

**CC(=O)Nc1nccc(S)n1**

bond: radicals formed | enthalpy of homolysis (kcal/mol)
C-H: CC(=O)Nc1nc[c]c(S)n1 + hydrogen atom, [H] | 116.4
C-N: CC([NH])=O + Sc1ccn[c]n1 | 112.9
C-H: CC(=O)Nc1n[c]cc(S)n1 + hydrogen atom, [H] | 107.5
N-H: CC(=O)[N]c1nccc(S)n1 + hydrogen atom, [H] | 107.1
C-H: [CH2]C(=O)Nc1nccc(S)n1 + hydrogen atom, [H] | 98.0
C-N: acetyl radical, C[C]=O + [NH]c1nccc(S)n1 | 92.0
S-H: CC(=O)Nc1nccc([S])n1 + hydrogen atom, [H] | 88.9
C-C: methyl radical, [CH3] + O=[C]Nc1nccc(S)n1 | 88.5
C-S: CC(=O)Nc1n[c]ccn1 + sulfanyl radical, [SH] | 85.6

**CC(=O)Oc1ccnc(C(F)(F)F)n1**

C-F: CC(=O)Oc1ccnc([C](F)F)n1 + fluorine atom, [F] | 117.5
C-H: CC(=O)Oc1[c]cnc(C(F)(F)F)n1 + hydrogen atom, [H] | 114.9
C-H: CC(=O)Oc1c[c]nc(C(F)(F)F)n1 + hydrogen atom, [H] | 109.0
C-C: CC(=O)Oc1ccn[c]n1 + F[C](F)F | 103.5
C-O: CC([O])=O + FC(F)(F)c1n[c]ccn1 | 99.0
C-H: [CH2]C(=O)Oc1ccnc(C(F)(F)F)n1 + hydrogen atom, [H] | 98.6
C-C: methyl radical, [CH3] + O=[C]Oc1ccnc(C(F)(F)F)n1 | 93.8
C-O: acetyl radical, C[C]=O + [O]c1ccnc(C(F)(F)F)n1 | 87.1

**CC(=O)Oc1ccnc(CN)n1**

C-H: CC(=O)Oc1[c]cnc(CN)n1 + hydrogen atom, [H] | 115.0
C-H: CC(=O)Oc1c[c]nc(CN)n1 + hydrogen atom, [H] | 107.3
N-H: CC(=O)Oc1ccnc(C[NH])n1 + hydrogen atom, [H] | 100.1
C-H: [CH2]C(=O)Oc1ccnc(CN)n1 + hydrogen atom, [H] | 98.6
C-O: CC([O])=O + NCc1n[c]ccn1 | 97.9
C-C: CC(=O)Oc1ccn[c]n1 + [CH2]N | 95.5
C-C: methyl radical, [CH3] + NCc1nccc(O[C]=O)n1 | 92.5
C-O: acetyl radical, C[C]=O + NCc1nccc([O])n1 | 84.6
C-N: [CH2]c1nccc(OC(C)=O)n1 + amino radical, [NH2] | 76.3
C-H: CC(=O)Oc1ccnc([CH]N)n1 + hydrogen atom, [H] | 75.9

**CC(=O)Oc1ccnc(Cl)n1**

C-H: CC(=O)Oc1[c]cnc(Cl)n1 + hydrogen atom, [H] | 115.3
C-H: CC(=O)Oc1c[c]nc(Cl)n1 + hydrogen atom, [H] | 108.7
C-O: CC([O])=O + Clc1n[c]ccn1 | 98.6
C-H: [CH2]C(=O)Oc1ccnc(Cl)n1 + hydrogen atom, [H] | 98.5
C-Cl: CC(=O)Oc1ccn[c]n1 + chlorine atom, [Cl] | 93.5
C-C: methyl radical, [CH3] + O=[C]Oc1ccnc(Cl)n1 | 93.2
C-O: acetyl radical, C[C]=O + [O]c1ccnc(Cl)n1 | 86.1

**CC(=O)Oc1ccnc(O)n1**

C-O: CC(=O)Oc1ccn[c]n1 + hydroxyl radical, [OH] | 118.4
C-H: CC(=O)Oc1[c]cnc(O)n1 + hydrogen atom, [H] | 115.9
C-H: CC(=O)Oc1c[c]nc(O)n1 + hydrogen atom, [H] | 108.5
O-H: CC(=O)Oc1ccnc([O])n1 + hydrogen atom, [H] | 103.2
C-H: [CH2]C(=O)Oc1ccnc(O)n1 + hydrogen atom, [H] | 98.5
C-O: CC([O])=O + Oc1n[c]ccn1 | 98.4
C-C: methyl radical, [CH3] + O=[C]Oc1ccnc(O)n1 | 92.5
C-O: acetyl radical, C[C]=O + [O]c1ccnc(O)n1 | 84.1

**CC(=O)Oc1ccnc(S(C)(=O)=O)n1**

C-H: CC(=O)Oc1[c]cnc(S(C)(=O)=O)n1 + hydrogen atom, [H] | 114.7
C-H: CC(=O)Oc1c[c]nc(S(C)(=O)=O)n1 + hydrogen atom, [H] | 109.3
C-H: [CH2]S(=O)(=O)c1nccc(OC(C)=O)n1 + hydrogen atom, [H] | 105.1
C-O: CC([O])=O + CS(=O)(=O)c1n[c]ccn1 | 99.2
C-H: [CH2]C(=O)Oc1ccnc(S(C)(=O)=O)n1 + hydrogen atom, [H] | 98.9
C-C: methyl radical, [CH3] + CS(=O)(=O)c1nccc(O[C]=O)n1 | 93.7
C-O: acetyl radical, C[C]=O + CS(=O)(=O)c1nccc([O])n1 | 86.1
C-S: CC(=O)Oc1ccnc([S](=O)=O)n1 + methyl radical, [CH3] | 74.3
C-S: CC(=O)Oc1ccn[c]n1 + C[S](=O)=O | 73.8

**CC(=O)Oc1nccc(C(N)=O)n1**

C-H: CC(=O)Oc1nc[c]c(C(N)=O)n1 + hydrogen atom, [H] | 117.9
N-H: CC(=O)Oc1nccc(C([NH])=O)n1 + hydrogen atom, [H] | 117.2
C-H: CC(=O)Oc1n[c]cc(C(N)=O)n1 + hydrogen atom, [H] | 108.4
C-N: CC(=O)Oc1nccc([C]=O)n1 + amino radical, [NH2] | 106.3
C-O: CC([O])=O + NC(=O)c1ccn[c]n1 | 101.1
C-C: CC(=O)Oc1n[c]ccn1 + N[C]=O | 99.2
C-H: [CH2]C(=O)Oc1nccc(C(N)=O)n1 + hydrogen atom, [H] | 98.8
C-C: methyl radical, [CH3] + NC(=O)c1ccnc(O[C]=O)n1 | 93.4
C-O: acetyl radical, C[C]=O + NC(=O)c1ccnc([O])n1 | 86.3

**CC(=O)Oc1nccc(CN)n1**

C-H: CC(=O)Oc1nc[c]c(CN)n1 + hydrogen atom, [H] | 115.3
C-H: CC(=O)Oc1n[c]cc(CN)n1 + hydrogen atom, [H] | 107.6
C-O: CC([O])=O + NCc1ccn[c]n1 | 100.9
N-H: CC(=O)Oc1nccc(C[NH])n1 + hydrogen atom, [H] | 99.7
C-H: [CH2]C(=O)Oc1nccc(CN)n1 + hydrogen atom, [H] | 98.7
C-C: CC(=O)Oc1n[c]ccn1 + [CH2]N | 93.7
C-C: methyl radical, [CH3] + NCc1ccnc(O[C]=O)n1 | 93.3
C-O: acetyl radical, C[C]=O + NCc1ccnc([O])n1 | 86.2
C-N: [CH2]c1ccnc(OC(C)=O)n1 + amino radical, [NH2] | 76.0
C-H: CC(=O)Oc1nccc([CH]N)n1 + hydrogen atom, [H] | 74.9